Calculated conformers (gas phase, atoms numbered as in the SMILES, hydrogens last, ±0.004 eV)

CC(=O)N[C@H](C=O)/C=C/N

| conformer | shape | energy above the lowest (eV) |
| --- | --- | --- |
| 1 | C1-C2-N4-C5 176°; C2-N4-C5-C6 -155°; N4-C5-C6-O7 -7°; N4-C5-C8-C9 -109°; C8-C9-N10-H19 -151° | 0.000 |
| 2 | C1-C2-N4-C5 177°; C2-N4-C5-C6 -163°; N4-C5-C6-O7 -8°; N4-C5-C8-C9 95°; C8-C9-N10-H19 151° | 0.073 |
| 3 | C1-C2-N4-C5 -173°; C2-N4-C5-C6 -56°; N4-C5-C6-O7 156°; N4-C5-C8-C9 -122°; C8-C9-N10-H19 153° | 0.128 |
| 4 | C1-C2-N4-C5 -173°; C2-N4-C5-C6 -56°; N4-C5-C6-O7 154°; N4-C5-C8-C9 -126°; C8-C9-N10-H19 -17° | 0.142 |
| 5 | C1-C2-N4-C5 177°; C2-N4-C5-C6 -87°; N4-C5-C6-O7 -146°; N4-C5-C8-C9 -29°; C8-C9-N10-H19 19° | 0.174 |

CC(=O)N[C@H](C=O)/C=C\N

| conformer | shape | energy above the lowest (eV) |
| --- | --- | --- |
| 1 | C1-C2-N4-C5 175°; C2-N4-C5-C6 -152°; N4-C5-C6-O7 -7°; N4-C5-C8-C9 -97°; C8-C9-N10-H19 166°; hydrogen bond N10-H···O3 1.96 Å | 0.000 |
| 2 | C1-C2-N4-C5 175°; C2-N4-C5-C6 -152°; N4-C5-C6-O7 -7°; N4-C5-C8-C9 -98°; C8-C9-N10-H19 33°; hydrogen bond N10-H···O3 1.97 Å | 0.016 |
| 3 | C1-C2-N4-C5 -174°; C2-N4-C5-C6 -128°; N4-C5-C6-O7 -137°; N4-C5-C8-C9 -67°; C8-C9-N10-H19 -158°; hydrogen bond N10-H···O3 2.13 Å | 0.160 |
| 4 | C1-C2-N4-C5 -173°; C2-N4-C5-C6 -138°; N4-C5-C6-O7 -131°; N4-C5-C8-C9 -85°; C8-C9-N10-H19 22°; hydrogen bond N10-H···O3 2.02 Å | 0.176 |
| 5 | C1-C2-N4-C5 174°; C2-N4-C5-C6 65°; N4-C5-C6-O7 147°; N4-C5-C8-C9 -159°; C8-C9-N10-H19 -168°; hydrogen bond N10-H···O7 2.12 Å | 0.257 |

CC(=O)N[C@H](C=O)/C=C/OC(C)=O

| conformer | shape | energy above the lowest (eV) |
| --- | --- | --- |
| 1 | C1-C2-N4-C5 168°; C2-N4-C5-C6 -77°; N4-C5-C6-O7 -13°; N4-C5-C8-C9 -125°; C8-C9-O10-C11 178° | 0.000 |
| 2 | C1-C2-N4-C5 -176°; C2-N4-C5-C6 -86°; N4-C5-C6-O7 -134°; N4-C5-C8-C9 -110°; C8-C9-O10-C11 -179° | 0.040 |
| 3 | C1-C2-N4-C5 -175°; C2-N4-C5-C6 54°; N4-C5-C6-O7 41°; N4-C5-C8-C9 -122°; C8-C9-O10-C11 -178° | 0.046 |
| 4 | C1-C2-N4-C5 170°; C2-N4-C5-C6 -149°; N4-C5-C6-O7 0°; N4-C5-C8-C9 -1°; C8-C9-O10-C11 -12° | 0.051 |

CC(=O)N/C=C/C(C=O)C=O

| conformer | shape | energy above the lowest (eV) |
| --- | --- | --- |
| 1 | C1-C2-N4-C5 179°; C2-N4-C5-C6 180°; C5-C6-C7-C8 -103°; C6-C7-C8-O9 -116°; C6-C7-C10-O11 0° | 0.000 |
| 2 | C1-C2-N4-C5 178°; C2-N4-C5-C6 -179°; C5-C6-C7-C8 -133°; C6-C7-C8-O9 0°; C6-C7-C10-O11 113° | 0.000 |
| 3 | C1-C2-N4-C5 -179°; C2-N4-C5-C6 -180°; C5-C6-C7-C8 -174°; C6-C7-C8-O9 -5°; C6-C7-C10-O11 171° | 0.027 |
| 4 | C1-C2-N4-C5 178°; C2-N4-C5-C6 -179°; C5-C6-C7-C8 -115°; C6-C7-C8-O9 -111°; C6-C7-C10-O11 -122° | 0.029 |
| 5 | C1-C2-N4-C5 -178°; C2-N4-C5-C6 178°; C5-C6-C7-C8 32°; C6-C7-C8-O9 -125°; C6-C7-C10-O11 -108° | 0.030 |

CC(=O)N/C=C\C(C=O)C=O

| conformer | shape | energy above the lowest (eV) |
| --- | --- | --- |
| 1 | C1-C2-N4-C5 172°; C2-N4-C5-C6 175°; C5-C6-C7-C8 -167°; C6-C7-C8-O9 -136°; C6-C7-C10-O11 -90°; hydrogen bond N4-H···O11 2.05 Å | 0.000 |
| 2 | C1-C2-N4-C5 175°; C2-N4-C5-C6 175°; C5-C6-C7-C8 -167°; C6-C7-C8-O9 -137°; C6-C7-C10-O11 -89°; hydrogen bond N4-H···O11 2.05 Å | 0.000 |
| 3 | C1-C2-N4-C5 174°; C2-N4-C5-C6 175°; C5-C6-C7-C8 -170°; C6-C7-C8-O9 -35°; C6-C7-C10-O11 -98°; hydrogen bond N4-H···O11 2.13 Å | 0.024 |
| 4 | C1-C2-N4-C5 178°; C2-N4-C5-C6 179°; C5-C6-C7-C8 57°; C6-C7-C8-O9 -88°; C6-C7-C10-O11 -125°; hydrogen bond N4-H···O9 1.99 Å | 0.057 |
| 5 | C1-C2-N4-C5 173°; C2-N4-C5-C6 179°; C5-C6-C7-C8 58°; C6-C7-C8-O9 -89°; C6-C7-C10-O11 -127°; hydrogen bond N4-H···O9 2.00 Å | 0.059 |

CC(=O)N/C=C/[C@H](C=O)c1ccc(C#N)cc1

| conformer | shape | energy above the lowest (eV) |
| --- | --- | --- |
| 1 | C1-C2-N4-C5 178°; C2-N4-C5-C6 180°; C5-C6-C7-C8 -127°; C6-C7-C8-O9 -12°; C6-C7-C10-C11 71° | 0.000 |
| 2 | C1-C2-N4-C5 -179°; C2-N4-C5-C6 179°; C5-C6-C7-C8 -126°; C6-C7-C8-O9 -12°; C6-C7-C10-C11 -105° | 0.000 |
| 3 | C1-C2-N4-C5 178°; C2-N4-C5-C6 179°; C5-C6-C7-C8 -109°; C6-C7-C8-O9 -114°; C6-C7-C10-C11 -115° | 0.011 |
| 4 | C1-C2-N4-C5 178°; C2-N4-C5-C6 -177°; C5-C6-C7-C8 -17°; C6-C7-C8-O9 120°; C6-C7-C10-C11 40° | 0.039 |
| 5 | C1-C2-N4-C5 -178°; C2-N4-C5-C6 3°; C5-C6-C7-C8 -118°; C6-C7-C8-O9 127°; C6-C7-C10-C11 176° | 0.042 |